Effects of one substituent (calculated, gas phase, 298.15 K, from a machine-learned potential, ±3 kJ/mol)

**Bond dissociation enthalpy**

| substituent | molecule | product | bond dissociation enthalpy (kJ/mol) |
| --- | --- | --- | --- |
| 4-aminophenyl | COC(O)(CC(=O)O)Cc1ccc(N)cc1 | CO[C](CC(=O)O)Cc1ccc(N)cc1 + [OH] | 427 |
| 4-nitrophenyl | COC(O)(CC(=O)O)Cc1ccc([N+](=O)[O-])cc1 | CO[C](CC(=O)O)Cc1ccc([N+](=O)[O-])cc1 + [OH] | 431 |
| mercapto | COC(O)(CS)CC(=O)O | CO[C](CS)CC(=O)O + [OH] | 418 |
| 2-hydroxyethyl | COC(O)(CCCO)CC(=O)O | CO[C](CCCO)CC(=O)O + [OH] | 424 |
| phenoxy | COC(O)(COc1ccccc1)CC(=O)O | CO[C](COc1ccccc1)CC(=O)O + [OH] | 416 |
| H | COC(C)(O)CC(=O)O | CO[C](C)CC(=O)O + [OH] | 429 |

**Loss of hydrogen from the alcohol**

| substituent | molecule | product | reaction enthalpy (kJ/mol) |
| --- | --- | --- | --- |
| ethyl | CCC(O)C(=O)OCC(=O)O | CCC(=O)C(=O)OCC(=O)O + [H][H] | 90 |
| acetyl | CC(=O)C(O)C(=O)OCC(=O)O | CC(=O)C(=O)C(=O)OCC(=O)O + [H][H] | 123 |
| nitro | O=C(O)COC(=O)C(O)[N+](=O)[O-] | O=C(O)COC(=O)C(=O)[N+](=O)[O-] + [H][H] | 125 |
| benzyl | O=C(O)COC(=O)C(O)Cc1ccccc1 | O=C(O)COC(=O)C(=O)Cc1ccccc1 + [H][H] | 96 |
| chloro | O=C(O)COC(=O)C(O)Cl | O=C(O)COC(=O)C(=O)Cl + [H][H] | 85 |
| hydroxy | O=C(O)COC(=O)C(O)O | O=C(O)COC(=O)C(=O)O + [H][H] | 34 |
| H | O=C(O)COC(=O)CO | O=CC(=O)OCC(=O)O + [H][H] | 110 |
| trifluoromethyl | O=C(O)COC(=O)C(O)C(F)(F)F | O=C(O)COC(=O)C(=O)C(F)(F)F + [H][H] | 130 |

**Proton affinity**

| substituent | molecule | product | proton affinity (kJ/mol) |
| --- | --- | --- | --- |
| H | CC(C)(C)COC(=O)c1ccccc1 | CC(C)(C)C[OH+]C(=O)c1ccccc1 | 780 |
| methyl | Cc1cccc(C(=O)OCC(C)(C)C)c1 | Cc1cccc(C(=O)[OH+]CC(C)(C)C)c1 | 787 |
| tert-butyl | CC(C)(C)COC(=O)c1cccc(C(C)(C)C)c1 | CC(C)(C)C[OH+]C(=O)c1cccc(C(C)(C)C)c1 | 793 |
| methoxycarbonyl | COC(=O)c1cccc(C(=O)OCC(C)(C)C)c1 | COC(=O)c1cccc(C(=O)[OH+]CC(C)(C)C)c1 | 783 |
| ethyl | CCc1cccc(C(=O)OCC(C)(C)C)c1 | CCc1cccc(C(=O)[OH+]CC(C)(C)C)c1 | 789 |
| acetyl | CC(=O)c1cccc(C(=O)OCC(C)(C)C)c1 | CC(=O)c1cccc(C(=O)[OH+]CC(C)(C)C)c1 | 778 |
| chloro | CC(C)(C)COC(=O)c1cccc(Cl)c1 | CC(C)(C)C[OH+]C(=O)c1cccc(Cl)c1 | 767 |
| methylthio | CSc1cccc(C(=O)OCC(C)(C)C)c1 | CSc1cccc(C(=O)[OH+]CC(C)(C)C)c1 | 789 |